# Deprotonation enthalpies, computed (gas phase, 298.15 K, machine-learned potential, ±2 kJ/mol)

## CSc1ccncc1NC(C)=O

| ion formed | atom | deprotonation enthalpy (kJ/mol) |
| --- | --- | --- |
| CSc1ccncc1[N-]C(C)=O | N | 1427.3 |
| [CH2-]C(=O)Nc1cnccc1SC | C | 1510.6 |

## CSc1ccncc1S(C)(=O)=O

| ion formed | atom | deprotonation enthalpy (kJ/mol) |
| --- | --- | --- |
| [CH2-]S(=O)(=O)c1cnccc1SC | C | 1500.3 |